## Conformers, calculated (gas phase, atoms numbered as in the SMILES, hydrogens last, ±0.004 eV)

### C1CCC(C[C@@H]2CN[C@@H]3CCCC[C@@H]23)CC1

| conformer | shape | relative energy (eV) |
| --- | --- | --- |
| 1 | C3-C4-C5-C6 -63°; C4-C5-C6-C7 -62°; C5 on C4 equatorial; N8 on C9 equatorial; C6 on C14 equatorial | 0.000 |
| 2 | C3-C4-C5-C6 -177°; C4-C5-C6-C7 -83°; C5 on C4 equatorial; N8 on C9 equatorial; C6 on C14 equatorial | 0.034 |
| 3 | C3-C4-C5-C6 59°; C4-C5-C6-C7 -82°; C5 on C4 equatorial; N8 on C9 equatorial; C6 on C14 equatorial | 0.065 |
| 4 | C3-C4-C5-C6 -93°; C4-C5-C6-C7 180°; C5 on C4 equatorial; N8 on C9 equatorial; C6 on C14 equatorial | 0.079 |
| 5 | C3-C4-C5-C6 -143°; C4-C5-C6-C7 67°; C5 on C4 equatorial; N8 on C9 equatorial; C6 on C14 equatorial | 0.086 |

### CP(C)C[C@@H](C=O)CO

| conformer | shape | relative energy (eV) |
| --- | --- | --- |
| 1 | C1-P2-C4-C5 177°; P2-C4-C5-C6 160°; C4-C5-C6-O7 119°; C4-C5-C8-O9 -60°; C5-C8-O9-H22 -68°; hydrogen bond O9-H···O7 2.17 Å | 0.000 |
| 2 | C1-P2-C4-C5 80°; P2-C4-C5-C6 73°; C4-C5-C6-O7 127°; C4-C5-C8-O9 176°; C5-C8-O9-H22 67°; hydrogen bond O9-H···O7 2.15 Å | 0.015 |
| 3 | C1-P2-C4-C5 -177°; P2-C4-C5-C6 179°; C4-C5-C6-O7 4°; C4-C5-C8-O9 79°; C5-C8-O9-H22 -70° | 0.027 |
| 4 | C1-P2-C4-C5 -91°; P2-C4-C5-C6 -62°; C4-C5-C6-O7 141°; C4-C5-C8-O9 168°; C5-C8-O9-H22 66°; hydrogen bond O9-H···O7 2.15 Å | 0.041 |
| 5 | C1-P2-C4-C5 -71°; P2-C4-C5-C6 177°; C4-C5-C6-O7 121°; C4-C5-C8-O9 78°; C5-C8-O9-H22 -73° | 0.055 |

### C=C[C@@H](N/C=C/F)C(C)(C)C

| conformer | shape | relative energy (eV) |
| --- | --- | --- |
| 1 | C1-C2-C3-N4 121°; C2-C3-N4-C5 -70°; C3-N4-C5-C6 -12°; C2-C3-C8-C9 -66° | 0.000 |
| 2 | C1-C2-C3-N4 -10°; C2-C3-N4-C5 -71°; C3-N4-C5-C6 -6°; C2-C3-C8-C9 -71° | 0.001 |
| 3 | C1-C2-C3-N4 125°; C2-C3-N4-C5 -62°; C3-N4-C5-C6 -132°; C2-C3-C8-C9 64° | 0.010 |
| 4 | C1-C2-C3-N4 110°; C2-C3-N4-C5 -71°; C3-N4-C5-C6 131°; C2-C3-C8-C9 -69° | 0.011 |

### CN(C)COC(=O)CC=O

| conformer | shape | relative energy (eV) |
| --- | --- | --- |
| 1 | C1-N2-C4-O5 -65°; N2-C4-O5-C6 180°; C4-O5-C6-O7 0°; O5-C6-C8-C9 173°; C6-C8-C9-O10 -137° | 0.000 |
| 2 | C1-N2-C4-O5 66°; N2-C4-O5-C6 168°; C4-O5-C6-O7 7°; O5-C6-C8-C9 79°; C6-C8-C9-O10 -2° | 0.007 |
| 3 | C1-N2-C4-O5 65°; N2-C4-O5-C6 -179°; C4-O5-C6-O7 0°; O5-C6-C8-C9 -27°; C6-C8-C9-O10 128° | 0.019 |
| 4 | C1-N2-C4-O5 -168°; N2-C4-O5-C6 176°; C4-O5-C6-O7 -1°; O5-C6-C8-C9 -172°; C6-C8-C9-O10 136° | 0.136 |

### C#C[C@@H]1C[C@@H](OCC)[C@@H](C#N)C[C@@H]1Cl

| conformer | shape | relative energy (eV) |
| --- | --- | --- |
| 1 | C4-C5-O6-C7 -88°; C5-O6-C7-C8 177°; C2 on C3 equatorial; O6 on C5 axial; C10 on C9 equatorial; Cl14 on C13 axial | 0.000 |
| 2 | C4-C5-O6-C7 -128°; C5-O6-C7-C8 -179°; C2 on C3 equatorial; O6 on C5 axial; C10 on C9 equatorial; Cl14 on C13 axial | 0.002 |
| 3 | C4-C5-O6-C7 -94°; C5-O6-C7-C8 -82°; C2 on C3 equatorial; O6 on C5 axial; C10 on C9 equatorial; Cl14 on C13 axial | 0.029 |
| 4 | C4-C5-O6-C7 -125°; C5-O6-C7-C8 76°; C2 on C3 equatorial; O6 on C5 axial; C10 on C9 equatorial; Cl14 on C13 axial | 0.030 |

### C#C[C@@H]1C[C@@H](OCC)[C@@H](C#N)C[C@H]1Cl

| conformer | shape | relative energy (eV) |
| --- | --- | --- |
| 1 | C4-C5-O6-C7 -87°; C5-O6-C7-C8 179°; C2 on C3 equatorial; O6 on C5 axial; C10 on C9 equatorial; Cl14 on C13 equatorial | 0.000 |
| 2 | C4-C5-O6-C7 -129°; C5-O6-C7-C8 -180°; C2 on C3 equatorial; O6 on C5 axial; C10 on C9 equatorial; Cl14 on C13 equatorial | 0.003 |
| 3 | C4-C5-O6-C7 -93°; C5-O6-C7-C8 -82°; C2 on C3 equatorial; O6 on C5 axial; C10 on C9 equatorial; Cl14 on C13 equatorial | 0.031 |
| 4 | C4-C5-O6-C7 -125°; C5-O6-C7-C8 76°; C2 on C3 equatorial; O6 on C5 axial; C10 on C9 equatorial; Cl14 on C13 equatorial | 0.032 |
| 5 | C4-C5-O6-C7 -86°; C5-O6-C7-C8 -84°; C2 on C3 axial; O6 on C5 equatorial; C10 on C9 axial; Cl14 on C13 axial | 0.140 |